Conformers (computed, isolated molecules, atoms numbered as in the SMILES, hydrogens last, ±0.1 kcal/mol)

FC(F)(F)O[C@H]1N[C@H]2CCC[C@H]2[C@H]2CCCC[C@H]21:

conformer: shape | ΔE (kcal/mol)
1: F1-C2-O5-C6 -173°; C2-O5-C6-N7 94°; O5 on C6 axial; C9 on C8 axial; C11 on C12 equatorial; C14 on C13 axial; C17 on C18 equatorial; C12 on C13 equatorial; C6 on C18 axial | 0.00
2: F1-C2-O5-C6 -174°; C2-O5-C6-N7 96° | 3.75
3: F1-C2-O5-C6 65°; C2-O5-C6-N7 97° | 3.80
4: F1-C2-O5-C6 -175°; C2-O5-C6-N7 91° | 4.86
5: F1-C2-O5-C6 35°; C2-O5-C6-N7 58° | 5.24

FC(F)(F)O[C@H]1N[C@H]2CCC[C@H]2[C@@H]2CCCC[C@H]21:

1: F1-C2-O5-C6 -52°; C2-O5-C6-N7 91° | 0.00
2: F1-C2-O5-C6 68°; C2-O5-C6-N7 94° | 0.44
3: F1-C2-O5-C6 -176°; C2-O5-C6-N7 105° | 3.08
4: F1-C2-O5-C6 -166°; C2-O5-C6-N7 -37° | 3.57
5: F1-C2-O5-C6 59°; C2-O5-C6-N7 -36° | 4.20

FC(F)(F)O[C@H]1N[C@H]2CCC[C@@H]2[C@H]2CCCC[C@H]21:

1: F1-C2-O5-C6 -175°; C2-O5-C6-N7 101°; O5 on C6 equatorial; C9 on C8 equatorial; C11 on C12 equatorial; C14 on C13 equatorial; C17 on C18 axial; C12 on C13 axial; C6 on C18 equatorial | 0.00
2: F1-C2-O5-C6 -55°; C2-O5-C6-N7 93° | 3.25
3: F1-C2-O5-C6 60°; C2-O5-C6-N7 -3°; O5 on C6 equatorial; C9 on C8 equatorial; C11 on C12 equatorial; C14 on C13 equatorial; C17 on C18 axial; C12 on C13 axial; C6 on C18 equatorial | 4.48
4: F1-C2-O5-C6 65°; C2-O5-C6-N7 101° | 5.73

OCC[C@H]1C[C@H](/C=N/O)N[C@H]1C(F)F:

1: H15-O1-C2-C3 54°; O1-C2-C3-C4 54°; C2-C3-C4-C5 158°; C5-C6-C7-N8 -114°; C7-N8-O9-H25 180° | 0.00
2: H15-O1-C2-C3 -62°; O1-C2-C3-C4 180°; C2-C3-C4-C5 69°; C5-C6-C7-N8 -116°; C7-N8-O9-H25 179° | 1.46
3: H15-O1-C2-C3 -178°; O1-C2-C3-C4 -67°; C2-C3-C4-C5 72°; C5-C6-C7-N8 122°; C7-N8-O9-H25 -179° | 1.71
4: H15-O1-C2-C3 70°; O1-C2-C3-C4 -63°; C2-C3-C4-C5 176°; C5-C6-C7-N8 120°; C7-N8-O9-H25 -179° | 1.96
5: H15-O1-C2-C3 174°; O1-C2-C3-C4 172°; C2-C3-C4-C5 -55°; C5-C6-C7-N8 -119°; C7-N8-O9-H25 -180° | 2.13

OCC[C@H]1C[C@H](/C=N\O)N[C@H]1C(F)F:

1: H15-O1-C2-C3 -177°; O1-C2-C3-C4 61°; C2-C3-C4-C5 65°; C5-C6-C7-N8 74°; C7-N8-O9-H25 178° | 0.00
2: H15-O1-C2-C3 54°; O1-C2-C3-C4 55°; C2-C3-C4-C5 164°; C5-C6-C7-N8 73°; C7-N8-O9-H25 178° | 0.40
3: H15-O1-C2-C3 -64°; O1-C2-C3-C4 -179°; C2-C3-C4-C5 67°; C5-C6-C7-N8 73°; C7-N8-O9-H25 178° | 0.85
4: H15-O1-C2-C3 178°; O1-C2-C3-C4 56°; C2-C3-C4-C5 62°; C5-C6-C7-N8 83°; C7-N8-O9-H25 177° | 1.21

OCC[C@H]1C[C@@H](/C=N/O)N[C@H]1C(F)F:

1: H15-O1-C2-C3 180°; O1-C2-C3-C4 62°; C2-C3-C4-C5 163°; C5-C6-C7-N8 -120°; C7-N8-O9-H25 -180° | 0.00
2: H15-O1-C2-C3 52°; O1-C2-C3-C4 55°; C2-C3-C4-C5 164°; C5-C6-C7-N8 115°; C7-N8-O9-H25 -178° | 1.00
3: H15-O1-C2-C3 66°; O1-C2-C3-C4 177°; C2-C3-C4-C5 68°; C5-C6-C7-N8 -125°; C7-N8-O9-H25 179° | 1.50
4: H15-O1-C2-C3 -68°; O1-C2-C3-C4 -57°; C2-C3-C4-C5 177°; C5-C6-C7-N8 -125°; C7-N8-O9-H25 179° | 1.54
5: H15-O1-C2-C3 173°; O1-C2-C3-C4 75°; C2-C3-C4-C5 -57°; C5-C6-C7-N8 -126°; C7-N8-O9-H25 -180° | 1.61